Proton affinities (calculated, gas phase, 298.15 K, ±0.02 eV)

NN=Cc1ccccc1:

{"ion_formed": "N[NH+]=Cc1ccccc1", "atom": "N", "proton_affinity_ev": 9.392}
{"ion_formed": "[NH3+]N=Cc1ccccc1", "atom": "N", "proton_affinity_ev": 9.103}

NN=Cc1ccco1:

{"ion_formed": "N[NH+]=Cc1ccco1", "atom": "N", "proton_affinity_ev": 9.545}
{"ion_formed": "[NH3+]N=Cc1ccco1", "atom": "N", "proton_affinity_ev": 9.260}

NN=Cc1cccs1:

{"ion_formed": "N[NH+]=Cc1cccs1", "atom": "N", "proton_affinity_ev": 9.619}
{"ion_formed": "[NH3+]N=Cc1cccs1", "atom": "N", "proton_affinity_ev": 9.104}